Conformers (computed, isolated molecules, atoms numbered as in the SMILES, hydrogens last, from a machine-learned potential, ±0.4 kJ/mol)

**CC1(/C(=N\O)S(C)(=O)=O)CCCCC1**

| conformer | shape | relative energy (kJ/mol) |
| --- | --- | --- |
| 1 | C1-C2-C3-N4 -89°; C3-N4-O5-H18 -180°; C2-C3-S6-C7 -163°; C1 on C2 equatorial; C3 on C2 axial | 0.0 |
| 2 | C1-C2-C3-N4 59°; C3-N4-O5-H18 -180°; C2-C3-S6-C7 178°; C1 on C2 axial; C3 on C2 equatorial | 1.6 |
| 3 | C1-C2-C3-N4 180°; C3-N4-O5-H18 180°; C2-C3-S6-C7 180°; C1 on C2 axial; C3 on C2 equatorial | 2.5 |
| 4 | C1-C2-C3-N4 -71°; C3-N4-O5-H18 180°; C2-C3-S6-C7 -175° | 18.0 |

**C[C@]1(C(=O)[C@H](NO)S[C@H]2CN[C@@H](O)C[C@@H]2N)O[C@H]1Cl**

| conformer | shape | relative energy (kJ/mol) |
| --- | --- | --- |
| 1 | C1-C2-C3-O4 61°; C2-C3-C5-N6 -82°; C3-C5-N6-O7 -57°; C5-N6-O7-H25 -93°; C3-C5-S8-C9 -177°; S8 on C9 equatorial; O13 on C12 axial; N16 on C15 equatorial; hydrogen bond O7-H···N16 1.92 Å | 0.0 |
| 2 | C1-C2-C3-O4 62°; C2-C3-C5-N6 -176°; C3-C5-N6-O7 -65°; C5-N6-O7-H25 -107°; C3-C5-S8-C9 -144°; S8 on C9 equatorial; O13 on C12 axial; N16 on C15 equatorial; hydrogen bond N16-H···O17 2.29 Å | 0.8 |
| 3 | C1-C2-C3-O4 -129°; C2-C3-C5-N6 39°; C3-C5-N6-O7 82°; C5-N6-O7-H25 -107°; C3-C5-S8-C9 -110°; S8 on C9 equatorial; O13 on C12 axial; N16 on C15 equatorial | 8.7 |
| 4 | C1-C2-C3-O4 -146°; C2-C3-C5-N6 -160°; C3-C5-N6-O7 -172°; C5-N6-O7-H25 -131°; C3-C5-S8-C9 -155°; S8 on C9 equatorial; O13 on C12 axial; N16 on C15 equatorial | 11.5 |
| 5 | C1-C2-C3-O4 -112°; C2-C3-C5-N6 52°; C3-C5-N6-O7 -71°; C5-N6-O7-H25 128°; C3-C5-S8-C9 -112°; S8 on C9 equatorial; O13 on C12 axial; N16 on C15 equatorial | 22.5 |

**C[C@]1(C(=O)[C@H](NO)S[C@H]2CN[C@@H](O)C[C@@H]2N)O[C@@H]1Cl**

| conformer | shape | relative energy (kJ/mol) |
| --- | --- | --- |
| 1 | C1-C2-C3-O4 -157°; C2-C3-C5-N6 -169°; C3-C5-N6-O7 60°; C5-N6-O7-H25 -68°; C3-C5-S8-C9 -164°; S8 on C9 equatorial; O13 on C12 axial; N16 on C15 equatorial; hydrogen bond O7-H···O4 2.17 Å | 0.0 |
| 2 | C1-C2-C3-O4 -5°; C2-C3-C5-N6 39°; C3-C5-N6-O7 159°; C5-N6-O7-H25 116°; C3-C5-S8-C9 -109°; S8 on C9 equatorial; O13 on C12 axial; N16 on C15 equatorial | 5.9 |
| 3 | C1-C2-C3-O4 39°; C2-C3-C5-N6 -56°; C3-C5-N6-O7 -48°; C5-N6-O7-H25 -97°; C3-C5-S8-C9 165°; hydrogen bond N6-H···O17 2.21 Å; hydrogen bond O7-H···N16 1.86 Å | 11.0 |
| 4 | C1-C2-C3-O4 27°; C2-C3-C5-N6 -137°; C3-C5-N6-O7 -171°; C5-N6-O7-H25 74°; C3-C5-S8-C9 57°; hydrogen bond O7-H···N16 1.99 Å | 12.1 |
| 5 | C1-C2-C3-O4 -173°; C2-C3-C5-N6 -154°; C3-C5-N6-O7 -167°; C5-N6-O7-H25 -124°; C3-C5-S8-C9 70° | 23.2 |

**C[C@]1(C(=O)[C@H](NO)S[C@@H]2CN[C@@H](O)C[C@H]2N)O[C@@H]1Cl**

| conformer | shape | relative energy (kJ/mol) |
| --- | --- | --- |
| 1 | C1-C2-C3-O4 28°; C2-C3-C5-N6 -147°; C3-C5-N6-O7 64°; C5-N6-O7-H25 124°; C3-C5-S8-C9 -163°; S8 on C9 equatorial; O13 on C12 equatorial; N16 on C15 equatorial; hydrogen bond N16-H···O17 2.23 Å | 0.0 |
| 2 | C1-C2-C3-O4 37°; C2-C3-C5-N6 -146°; C3-C5-N6-O7 58°; C5-N6-O7-H25 125°; C3-C5-S8-C9 58°; S8 on C9 equatorial; O13 on C12 equatorial; N16 on C15 equatorial | 3.2 |
| 3 | C1-C2-C3-O4 37°; C2-C3-C5-N6 -159°; C3-C5-N6-O7 152°; C5-N6-O7-H25 119°; C3-C5-S8-C9 68°; S8 on C9 equatorial; O13 on C12 equatorial; N16 on C15 equatorial | 16.6 |
| 4 | C1-C2-C3-O4 45°; C2-C3-C5-N6 -154°; C3-C5-N6-O7 -73°; C5-N6-O7-H25 86°; C3-C5-S8-C9 -145°; S8 on C9 equatorial; O13 on C12 equatorial; N16 on C15 equatorial; hydrogen bond O7-H···O4 2.23 Å | 17.4 |
| 5 | C1-C2-C3-O4 -122°; C2-C3-C5-N6 39°; C3-C5-N6-O7 51°; C5-N6-O7-H25 118°; C3-C5-S8-C9 -150°; S8 on C9 equatorial; O13 on C12 equatorial; N16 on C15 equatorial | 26.3 |

**C[C@]1(C(=O)[C@@H]2CCCCCS2)CNCS1**

| conformer | shape | relative energy (kJ/mol) |
| --- | --- | --- |
| 1 | C1-C2-C3-O4 -71°; C2-C3-C5-C6 -145° | 0.0 |
| 2 | C1-C2-C3-O4 -143°; C2-C3-C5-C6 -176° | 4.4 |
| 3 | C1-C2-C3-O4 2°; C2-C3-C5-C6 -128° | 5.2 |
| 4 | C1-C2-C3-O4 -75°; C2-C3-C5-C6 -152° | 6.6 |

**C[C@]1(C(=O)C[C@]2(Br)CCC[C@@H](F)C2)CN1**

| conformer | shape | relative energy (kJ/mol) |
| --- | --- | --- |
| 1 | C1-C2-C3-O4 157°; C2-C3-C5-C6 -174°; C3-C5-C6-Br7 178°; C5 on C6 equatorial; Br7 on C6 axial; F12 on C11 axial; hydrogen bond N15-H···O4 2.21 Å | 0.0 |
| 2 | C1-C2-C3-O4 159°; C2-C3-C5-C6 -104°; C3-C5-C6-Br7 62°; C5 on C6 equatorial; Br7 on C6 axial; F12 on C11 axial; hydrogen bond N15-H···O4 2.20 Å | 3.4 |
| 3 | C1-C2-C3-O4 -28°; C2-C3-C5-C6 -113°; C3-C5-C6-Br7 52°; C5 on C6 equatorial; Br7 on C6 axial; F12 on C11 axial | 11.1 |
| 4 | C1-C2-C3-O4 157°; C2-C3-C5-C6 -174°; C3-C5-C6-Br7 178°; hydrogen bond N15-H···O4 2.21 Å | 18.2 |